# Computed vibrations of NCC1(Br)CCC1, C5H10BrN (isolated molecules, harmonic)

Frequencies (harmonic, cm-1): 128, 158, 200, 239, 263, 300, 344, 399, 514, 688, 790, 805, 848, 900, 923, 934, 944, 1053, 1056, 1076, 1145, 1188, 1200, 1224, 1254, 1272, 1279, 1294, 1380, 1401, 1477, 1484, 1490, 1514, 1669, 3031, 3071, 3073, 3085, 3088, 3128, 3137, 3150, 3501, 3586
Zero-point energy: 92.5 kcal/mol
Entropy at 298.15 K (vibrations below 60 cm^-1 counted as 60): 366.0 J/(mol K)
Rotational constants (GHz): 2.300, 1.436, 1.058